# Reaction enthalpies from bond strengths, computed (isolated molecules, 298.15 K, bond dissociation enthalpies in kJ/mol, from a machine-learned potential, ±3 kJ/mol)

COC(=O)c1cccc(NC(=O)CC=O)c1 + C → CCC(=O)Nc1cccc(C(=O)OC)c1 + C=O
Broken: C-C in COC(=O)c1cccc(NC(=O)CC=O)c1 335.8, C-H in C 438.0
Formed: C-C in CCC(=O)Nc1cccc(C(=O)OC)c1 361.8, C-H in C=O 368.5
ΔH = 773.8 - 730.3 = 43.5 kJ/mol